## Reaction energies, calculated (isolated molecules, 298.15 K, machine-learned potential, ±0.8 kcal/mol)

reaction: ΔH (kcal/mol)
C=CC(OCC=CCC)c1ccc(OC)cc1 + 1,3-butadiene (C=CC=C) = CCC=CCOC(c1ccc(OC)cc1)C1CC=CCC1: -42.0
C=CC(OCC=CCCO)C(=O)OC + hydrogen chloride (Cl) = C=CC(OCCC(Cl)CCO)C(=O)OC: -12.1
C=CC(OCC=CCCO)N(C)C + hydrogen chloride (Cl) = C=CC(OCCC(Cl)CCO)N(C)C: -14.9
C=CC(OCC=CCF)c1ccco1 + hydrogen ([H][H]) = C=CC(OCCCCF)c1ccco1: -30.8
C=CC(OCC=CCN)N(C)C + water (O) = C=CC(OCCC(O)CN)N(C)C: -13.3
C=CC(OCC=CCN)c1ccncc1 + nitric acid (O[N+](=O)[O-]) = C=CC(OCC=CCN)c1ccncc1[N+](=O)[O-] + water (O): -26.8
C=CC(OCC=CCO)C(C)(C)C + chlorine (ClCl) = C=CC(OC(Cl)C=CCO)C(C)(C)C + hydrogen chloride (Cl): -33.8
C=CC(OCC=CCO)P(C)C + methane (C) = C=CC(OCC)P(C)C + allyl alcohol (C=CCO): 4.0